Effects of one substituent (computed, gas phase):

Length of the C-C bond:

substituent: molecule | length of the C-C bond (Å)
- H: CC(=N)Br | 1.490
- carbamoyl: N=C(Br)CC(N)=O | 1.497
- phenyl: N=C(Br)Cc1ccccc1 | 1.500
- hydroxy: N=C(Br)CO | 1.500
- trifluoromethyl: N=C(Br)CC(F)(F)F | 1.502
- ethynyl: C#CCC(=N)Br | 1.506

substituent: molecule | length of the C-C bond (Å)
- hydroxymethyl: O=C(CO)NCCO | 1.513
- cyano: N#CCNC(=O)CO | 1.514
- fluoro: O=C(CO)NCF | 1.517
- methylsulfonyl: CS(=O)(=O)CNC(=O)CO | 1.517
- acetoxy: CC(=O)OCNC(=O)CO | 1.518
- formyl: O=CCNC(=O)CO | 1.519
- carboxy: O=C(O)CNC(=O)CO | 1.519
- methoxycarbonyl: COC(=O)CNC(=O)CO | 1.519
- acetyl: CC(=O)CNC(=O)CO | 1.519
- amino: NCNC(=O)CO | 1.520
- methoxy: COCNC(=O)CO | 1.520
- 4-(trifluoromethyl)phenyl: O=C(CO)NCc1ccc(C(F)(F)F)cc1 | 1.520
- methylthio: CSCNC(=O)CO | 1.520
- methyl: CCNC(=O)CO | 1.521
- H: CNC(=O)CO | 1.521
- isopropyl: CC(C)CNC(=O)CO | 1.521
- ethyl: CCCNC(=O)CO | 1.521
- cyclopropyl: O=C(CO)NCC1CC1 | 1.521
- dimethylamino: CN(C)CNC(=O)CO | 1.521
- tert-butyl: CC(C)(C)CNC(=O)CO | 1.522

Length of the C=O bond:

substituent: molecule | length of the C=O bond (Å)
- chloro: C=CCOC(=O)CCl | 1.198
- fluoro: C=CCOC(=O)CF | 1.198
- cyano: C=CCOC(=O)CC#N | 1.199
- nitrooxy: C=CCOC(=O)CO[N+](=O)[O-] | 1.200
- trifluoromethyl: C=CCOC(=O)CC(F)(F)F | 1.200
- methoxy: C=CCOC(=O)COC | 1.202
- phenyl: C=CCOC(=O)Cc1ccccc1 | 1.203
- mercapto: C=CCOC(=O)CS | 1.203
- amino: C=CCOC(=O)CN | 1.204
- vinyl: C=CCOC(=O)CC=C | 1.204
- acetyl: C=CCOC(=O)CC(C)=O | 1.204
- fluoromethyl: C=CCOC(=O)CCF | 1.204
- propargyl: C#CCCC(=O)OCC=C | 1.205
- methylthio: C=CCOC(=O)CSC | 1.205
- benzyl: C=CCOC(=O)CCc1ccccc1 | 1.205
- formyl: C=CCOC(=O)CC=O | 1.205
- dimethylphosphino: C=CCOC(=O)CP(C)C | 1.207
- tert-butyl: C=CCOC(=O)CC(C)(C)C | 1.207
- hydroxymethyl: C=CCOC(=O)CCO | 1.210
- phosphono: C=CCOC(=O)CP(=O)(O)O | 1.212